Conformers of C=C/C=C/C=C/C=C\c1ccc(N)cc1, computed (isolated molecules, atoms numbered as in the SMILES, hydrogens last, ±0.004 eV)

conformer	shape	relative energy (eV)
1	C1-C2-C3-C4 -180°; C3-C4-C5-C6 -180°; C5-C6-C7-C8 -176°; C7-C8-C9-C10 -143°; C11-C12-N13-H27 156°	0.000
2	C1-C2-C3-C4 26°; C3-C4-C5-C6 -179°; C5-C6-C7-C8 -175°; C7-C8-C9-C10 38°; C11-C12-N13-H27 156°	0.134
3	C1-C2-C3-C4 -25°; C3-C4-C5-C6 180°; C5-C6-C7-C8 176°; C7-C8-C9-C10 144°; C11-C12-N13-H27 -157°	0.135
4	C1-C2-C3-C4 -179°; C3-C4-C5-C6 -178°; C5-C6-C7-C8 -32°; C7-C8-C9-C10 141°; C11-C12-N13-H27 156°	0.173
5	C1-C2-C3-C4 -179°; C3-C4-C5-C6 -177°; C5-C6-C7-C8 -30°; C7-C8-C9-C10 -38°; C11-C12-N13-H27 -27°	0.174